Computed reaction enthalpies from bond strengths (gas phase, 298.15 K, bond dissociation enthalpies in kcal/mol, machine-learned potential, ±0.5 kcal/mol):

NC(CF)CCO + hydrogen chloride, Cl → FCCl + NCCCO; broken C-C in NC(CF)CCO 87.3, Cl-H in hydrogen chloride, Cl 103.0; formed C-Cl in FCCl 84.9, C-H in NCCCO 93.7; ΔH 190.3 - 178.6 = 11.7 kcal/mol

Cc1ccnc(C=O)c1 + hydrogen sulfide, S → O=Cc1cc(S)ccn1 + methane, C; broken C-C in Cc1ccnc(C=O)c1 104.0, S-H in hydrogen sulfide, S 90.9; formed C-S in O=Cc1cc(S)ccn1 88.1, C-H in methane, C 104.7; ΔH 194.9 - 192.8 = 2.1 kcal/mol

CN(C)c1ccc(C(C)(C)C)s1 + hydrogen peroxide, OO → tert-butanol, CC(C)(C)O + CN(C)c1ccc(O)s1; broken C-C in CN(C)c1ccc(C(C)(C)C)s1 104.7, O-O in hydrogen peroxide, OO 50.1; formed C-O in tert-butanol, CC(C)(C)O 96.1, C-O in CN(C)c1ccc(O)s1 109.4; ΔH 154.8 - 205.5 = -50.7 kcal/mol